**Bonds broken and formed (calculated, isolated molecules, 298.15 K, bond dissociation enthalpies in kcal/mol, from a machine-learned potential, ±0.6 kcal/mol)**

CC(=S)c1ccc(C(F)(F)F)cc1 + C → CCC(=S)c1ccc(C(F)(F)F)cc1 + [H][H]; broken C-H in CC(=S)c1ccc(C(F)(F)F)cc1 84.5, C-H in C 104.7; formed C-C in CCC(=S)c1ccc(C(F)(F)F)cc1 71.9, H-H in [H][H] 104.1; ΔH 189.2 - 176.0 = 13.2 kcal/mol